# Proton affinities, computed (gas phase, 298.15 K, machine-learned potential, ±0.5 kcal/mol)

## C#Cc1cnc(CC)nc1

ion formed           atom  proton affinity (kcal/mol)
C#Cc1cnc(CC)[nH+]c1  N     217.1

## C#Cc1cnc(CO)nc1

ion formed           atom  proton affinity (kcal/mol)
C#Cc1cnc(CO)[nH+]c1  N     218.6

## C#Cc1cnc(N(C)C)nc1

ion formed              atom  proton affinity (kcal/mol)
C#Cc1cnc(N(C)C)[nH+]c1  N     223.6
C#Cc1cnc([NH+](C)C)nc1  N     217.0

## C#Cc1cnc(NC(C)=O)nc1

ion formed                atom  proton affinity (kcal/mol)
C#Cc1cnc(NC(C)=[OH+])nc1  O     221.0

## C#Cc1cnc(O)nc1

ion formed           atom  proton affinity (kcal/mol)
C#Cc1cnc(O)[nH+]c1   N     212.5
C#Cc1cnc([OH2+])nc1  O     173.4